Enthalpies of isomers (computed, gas phase, 298.15 K, machine-learned potential, ±0.3 kcal/mol):

**C5H7BrN2**

| isomer | ΔH relative to the lowest isomer listed (kcal/mol) |
| --- | --- |
| C/N=C(\CBr)CC#N | 0.0 |
| C/N=C(/CBr)CC#N | 0.4 |

**C4H7NO2**

| isomer | ΔH relative to the lowest isomer listed (kcal/mol) |
| --- | --- |
| CNC(=O)CC=O | 0.0 |
| C/C=N/CC(=O)O | 1.5 |
| C=COC(=O)CN | 13.8 |
| O=CC/C=N/CO | 27.0 |
| C/C=N/OC(C)=O | 31.9 |
| C=NOC(=O)CC | 37.3 |
| C=CCC(=O)NO | 43.3 |
| C/C=C/CON=O | 75.9 |